Calculated positions (nm) and forces (kJ/mol/nm, ±9), distorted molecules. Atoms in the order of the SMILES, hydrogens last

Nc1ccc(CC(=O)COc2ccccc2)cc1:

Energy above the relaxed shape: 37.5 kJ/mol

Positions:
N1 0.0138 0.1757 -0.3394
C2 -0.0035 0.1690 -0.2039
C3 -0.1230 0.1048 -0.1485
C4 -0.1447 0.1041 -0.0148
C5 -0.0555 0.1585 0.0743
C6 -0.0712 0.1478 0.2244
C7 0.0364 0.0634 0.2824
O8 0.1440 0.1116 0.3227
C9 0.0217 -0.0886 0.2954
O10 -0.0685 -0.1466 0.2042
C11 -0.0185 -0.1734 0.0771
C12 0.1055 -0.1289 0.0294
C13 0.1408 -0.1599 -0.1001
C14 0.0576 -0.2355 -0.1832
C15 -0.0666 -0.2767 -0.1340
C16 -0.1029 -0.2478 -0.0036
C17 0.0601 0.2213 0.0242
C18 0.0831 0.2232 -0.1119
H19 0.1110 0.1890 -0.3679
H20 -0.0256 0.0979 -0.3926
H21 -0.1897 0.0630 -0.2198
H22 -0.2288 0.0499 0.0271
H23 -0.0691 0.2451 0.2750
H24 -0.1659 0.0971 0.2449
H25 -0.0254 -0.1086 0.3937
H26 0.1206 -0.1356 0.2931
H27 0.1724 -0.0708 0.0959
H28 0.2412 -0.1273 -0.1352
H29 0.0876 -0.2584 -0.2861
H30 -0.1317 -0.3341 -0.2007
H31 -0.1985 -0.2817 0.0359
H32 0.1304 0.2630 0.0955
H33 0.1732 0.2739 -0.1511

Forces:
N1 782 -309 -1411
C2 -2520 -1473 1880
C3 2225 1369 -1931
C4 -785 -831 834
C5 1593 1028 514
C6 -925 -160 23
C7 2870 252 857
O8 -1873 -635 -619
C9 -626 159 530
O10 406 -208 -892
C11 -11 222 587
C12 -217 303 1254
C13 1181 -91 -832
C14 21 322 -105
C15 297 -276 -626
C16 -555 -198 -127
C17 -867 -535 594
C18 1536 1091 -679
H19 -536 34 183
H20 72 436 428
H21 -620 -416 -235
H22 -159 84 -186
H23 29 -214 -220
H24 -77 221 35
H25 395 200 -328
H26 -149 136 1
H27 -432 -391 -692
H28 -897 -238 153
H29 -122 73 501
H30 112 197 435
H31 233 134 -22
H32 50 15 -227
H33 -433 -301 323

OC(O)(Cl)CCl:

Energy above the relaxed shape: 345.9 kJ/mol

Positions:
O1 -0.1223 0.0693 -0.0515
C2 -0.0036 0.0466 0.0224
O3 0.0844 0.1306 0.0279
Cl4 -0.0662 0.0026 0.2009
C5 0.0637 -0.0899 -0.0423
Cl6 -0.0489 -0.2154 -0.0531
H7 -0.1698 0.0138 -0.0456
H8 0.0473 0.2155 0.0542
H9 0.1372 -0.1283 0.0211
H10 0.0977 -0.0410 -0.1424

Forces:
O1 18808 21633 -1672
C2 -5103 -8566 -708
O3 3582 5343 -206
Cl4 274 182 -676
C5 -626 4140 -734
Cl6 -1302 -1194 -646
H7 -17096 -20407 2451
H8 199 322 75
H9 1593 73 637
H10 -328 -1529 1480

CN(C)CC(=O)/C=C\c1ccc(F)cc1:

Energy above the relaxed shape: 514.5 kJ/mol

Positions:
C1 -0.0078 0.2278 -0.3954
N2 -0.0214 0.1459 -0.2676
C3 -0.0754 0.0130 -0.3056
C4 0.1044 0.1095 -0.2120
C5 0.0952 0.0440 -0.0882
O6 0.1805 -0.0247 -0.0239
C7 -0.0242 0.0863 0.0115
C8 -0.0651 0.0608 0.1365
C9 -0.0326 -0.0528 0.2139
C10 -0.1154 -0.0638 0.3415
C11 -0.0869 -0.1531 0.4314
C12 0.0214 -0.2383 0.4073
F13 0.0392 -0.3377 0.5098
C14 0.1023 -0.2389 0.3037
C15 0.0742 -0.1482 0.1930
H16 0.0392 0.3267 -0.3644
H17 -0.1035 0.2379 -0.4473
H18 0.0733 0.1680 -0.4733
H19 -0.1668 0.0010 -0.3799
H20 -0.0103 -0.0447 -0.3942
H21 -0.0995 -0.0638 -0.2228
H22 0.1842 0.0626 -0.2620
H23 0.1509 0.2251 -0.1930
H24 -0.0831 0.1782 -0.0272
H25 -0.1649 0.1088 0.1629
H26 -0.1811 0.0160 0.3592
H27 -0.1626 -0.1581 0.5316
H28 0.1690 -0.3136 0.2989
H29 0.1385 -0.1229 0.1265

Forces:
C1 2892 -1343 64
N2 -1430 -1960 -2941
C3 -1383 -3099 -3564
C4 1861 5741 -298
C5 -730 -1618 9022
O6 -885 1544 -3690
C7 -349 3282 -3401
C8 -1529 -755 -1090
C9 237 -2301 3495
C10 2016 2076 -4881
C11 -1796 -2123 4744
C12 -1638 -2056 4172
F13 -1 1525 -1686
C14 -1649 2575 -2984
C15 -4887 303 6499
H16 -708 -1139 -632
H17 258 32 399
H18 -2079 1604 1880
H19 852 1453 1950
H20 -304 1199 2489
H21 761 1589 -954
H22 570 -791 -1846
H23 -598 -2842 230
H24 1075 -1585 83
H25 1662 -171 -33
H26 -1104 628 86
H27 2603 -192 -2638
H28 2547 -2140 -342
H29 3739 565 -4130

CC#C[C@@H]1O[C@@H]1P(C)C:

Energy above the relaxed shape: 111.6 kJ/mol

Positions:
C1 -0.0382 0.1449 -0.3459
C2 -0.0311 0.0375 -0.2520
C3 -0.0153 -0.0513 -0.1716
C4 -0.0131 -0.1661 -0.0806
O5 -0.1069 -0.1685 0.0404
C6 0.0458 -0.1484 0.0650
P7 0.1031 -0.0027 0.1334
C8 0.0651 -0.0448 0.3081
C9 -0.0212 0.1238 0.1035
H10 -0.0645 0.2397 -0.2967
H11 -0.1106 0.1251 -0.4233
H12 0.0625 0.1593 -0.3906
H13 -0.0123 -0.2588 -0.1315
H14 0.0880 -0.2496 0.0993
H15 0.0933 0.0421 0.3770
H16 0.1242 -0.1390 0.3441
H17 -0.0482 -0.0727 0.3259
H18 -0.0163 0.2020 0.1762
H19 -0.1220 0.0737 0.1176
H20 -0.0160 0.1635 -0.0038

Forces:
C1 845 1140 -395
C2 210 -792 762
C3 -608 -628 572
C4 -214 2096 3122
O5 2526 457 -1327
C6 -3196 -4689 -3448
P7 2135 1709 1577
C8 -808 -1039 1948
C9 -2074 -731 -1823
H10 4 -293 -116
H11 -146 -20 -294
H12 -687 -41 70
H13 307 -917 -61
H14 -367 1805 -162
H15 -397 -1159 -894
H16 -819 1704 -737
H17 1989 695 -412
H18 401 516 319
H19 911 645 -335
H20 -14 -459 1636

CS(=O)(=O)[C@@H]1COC(=O)[C@@H]1CCl:

Energy above the relaxed shape: 212.5 kJ/mol

Positions:
C1 -0.1230 0.0351 -0.2184
S2 -0.0714 -0.0953 -0.1120
O3 -0.0418 -0.1972 -0.1855
O4 -0.1705 -0.1054 -0.0040
C5 0.0766 -0.0286 -0.0267
C6 0.1515 -0.1536 0.0386
O7 0.1063 -0.1649 0.1646
C8 0.0449 -0.0432 0.1990
O9 -0.0056 -0.0306 0.3153
C10 0.0543 0.0574 0.0996
C11 -0.0480 0.1562 0.1066
Cl12 -0.0136 0.2950 -0.0004
H13 -0.2129 0.0000 -0.2614
H14 -0.0379 0.0590 -0.2833
H15 -0.1422 0.1315 -0.1566
H16 0.1329 0.0235 -0.1010
H17 0.1268 -0.2460 -0.0145
H18 0.2552 -0.1303 0.0415
H19 0.1486 0.1033 0.1189
H20 -0.1553 0.1138 0.0754
H21 -0.0670 0.1967 0.2080

Forces:
C1 1152 2368 1902
S2 -4486 11726 10016
O3 3542 -11215 -7818
O4 997 -222 -1339
C5 -171 -1086 25
C6 -360 652 -3113
O7 -2034 2046 2697
C8 -1900 -3048 7673
O9 1877 -366 -4552
C10 1384 -1218 -2390
C11 -5075 1379 51
Cl12 121 59 -4
H13 -724 -223 -854
H14 -565 -280 -338
H15 162 -1731 -947
H16 599 135 -477
H17 466 198 -137
H18 1073 -132 -388
H19 983 530 37
H20 2385 744 511
H21 575 -313 -554

C=CO[C@@H](/C=C\C(C)=O)[N+](=O)[O-]:

Energy above the relaxed shape: 137.9 kJ/mol

Positions:
C1 -0.1453 -0.1421 -0.2675
C2 -0.0597 -0.0503 -0.3036
O3 -0.0016 0.0406 -0.2149
C4 -0.0294 0.0223 -0.0854
C5 0.0654 0.1212 -0.0138
C6 0.1195 0.0915 0.1062
C7 0.1110 -0.0231 0.1860
C8 0.1442 -0.0214 0.3324
O9 0.0854 -0.1371 0.1291
N10 -0.1723 0.0699 -0.0523
O11 -0.2192 0.0291 0.0456
O12 -0.2225 0.1561 -0.1321
H13 -0.1768 -0.2057 -0.3481
H14 -0.1723 -0.1629 -0.1669
H15 -0.0207 -0.0274 -0.4031
H16 -0.0195 -0.0676 -0.0481
H17 0.0767 0.2216 -0.0514
H18 0.1812 0.1742 0.1599
H19 0.0696 0.0494 0.3848
H20 0.1400 -0.1173 0.3804
H21 0.2372 0.0145 0.3426

Forces:
C1 -95 -880 -942
C2 1303 1735 199
O3 -4 -599 -1948
C4 578 5983 -367
C5 -804 -1183 1200
C6 1429 4231 92
C7 -923 -6731 -969
C8 -4190 567 68
O9 611 3278 1852
N10 820 3177 -4856
O11 -1817 -1390 3345
O12 940 -1834 1728
H13 -366 -283 134
H14 -352 -114 455
H15 -458 -347 352
H16 260 -4505 1617
H17 -38 -123 -435
H18 -1075 -1163 -1182
H19 1199 -926 -645
H20 -287 -454 -238
H21 3269 1563 544